# Calculated bond dissociation enthalpy by substituent (gas phase, 298.15 K, ±0.6 kcal/mol)

| substituent | molecule | product | bond dissociation enthalpy (kcal/mol) |
| --- | --- | --- | --- |
| aminomethyl | NCc1cccnc1-c1ccccc1 | NCc1cc[c]nc1-c1ccccc1 + [H] | 106.8 |
| H | c1ccc(-c2ccccn2)cc1 | [c]1cccc(-c2ccccc2)n1 + [H] | 106.8 |
| fluoromethyl | FCc1cccnc1-c1ccccc1 | FCc1cc[c]nc1-c1ccccc1 + [H] | 107.0 |
| cyclopropyl | c1ccc(-c2ncccc2C2CC2)cc1 | [c]1ccc(C2CC2)c(-c2ccccc2)n1 + [H] | 107.0 |
| phenyl | c1ccc(-c2cccnc2-c2ccccc2)cc1 | [c]1ccc(-c2ccccc2)c(-c2ccccc2)n1 + [H] | 107.1 |
| tert-butyl | CC(C)(C)c1cccnc1-c1ccccc1 | CC(C)(C)c1cc[c]nc1-c1ccccc1 + [H] | 107.1 |
| carboxymethyl | O=C(O)Cc1cccnc1-c1ccccc1 | O=C(O)Cc1cc[c]nc1-c1ccccc1 + [H] | 107.1 |
| carbamoyl | NC(=O)c1cccnc1-c1ccccc1 | NC(=O)c1cc[c]nc1-c1ccccc1 + [H] | 107.3 |
| methylsulfonyl | CS(=O)(=O)c1cccnc1-c1ccccc1 | CS(=O)(=O)c1cc[c]nc1-c1ccccc1 + [H] | 107.4 |
| mercapto | Sc1cccnc1-c1ccccc1 | Sc1cc[c]nc1-c1ccccc1 + [H] | 107.6 |
| amino | Nc1cccnc1-c1ccccc1 | Nc1cc[c]nc1-c1ccccc1 + [H] | 107.9 |
| hydroxy | Oc1cccnc1-c1ccccc1 | Oc1cc[c]nc1-c1ccccc1 + [H] | 108.1 |